Geometry and vibrations, calculated (isolated molecules, Å, at the energy minimum):

CCO[C@@](O)(CC)[C@@](C=O)(C[C@H](O)C#CF)c1cscn1, C14H18FNO4S:

Frequencies (harmonic, cm-1): 25, 37, 56, 63, 65, 80, 94, 95, 121, 125, 141, 148, 185, 204, 221, 234, 247, 259, 264, 273, 290, 314, 321, 333, 352, 360, 362, 379, 382, 451, 485, 512, 522, 563, 590, 622, 661, 683, 705, 739, 764, 782, 794, 812, 820, 839, 856, 890, 902, 911, 938, 962, 988, 1004, 1038, 1063, 1067, 1104, 1115, 1122, 1127, 1147, 1165, 1188, 1194, 1221, 1232, 1239, 1274, 1303, 1311, 1323, 1347, 1372, 1375, 1390, 1393, 1408, 1420, 1420, 1427, 1447, 1464, 1486, 1488, 1492, 1505, 1509, 1520, 1543, 1556, 1772, 2392, 3005, 3016, 3044, 3045, 3049, 3052, 3068, 3092, 3101, 3120, 3126, 3129, 3129, 3130, 3235, 3286, 3588, 3841
Zero-point energy: 806 kJ/mol
Entropy at 298.15 K (vibrations below 60 cm^-1 counted as 60): 654.2 J/(mol K)
Rotational constants (GHz): 0.459, 0.212, 0.187

39
CCO[C@@](O)(CC)[C@@](C=O)(C[C@H](O)C#CF)c1cscn1 C14H18FNO4S
H -2.479 0.265 -0.712
C 1.578 -0.469 -0.209
C -2.706 2.182 0.244
S -1.212 -3.534 2.198
N -0.257 -1.175 2.155
C 2.356 -2.623 0.842
C -0.956 -2.803 0.677
C 0.043 -0.597 -0.223
O -0.171 1.616 -1.066
H -3.783 2.098 0.380
H -2.300 2.740 1.087
C -0.625 -2.124 2.967
C -2.081 0.798 0.152
H -0.048 0.708 1.892
C 0.341 2.927 -0.829
H 1.892 0.018 0.712
H 0.904 4.580 -2.069
C -0.402 -0.985 -1.631
H 1.859 0.184 -1.036
H -2.528 2.749 -0.667
O 0.004 1.396 1.206
F 2.495 -4.089 2.835
C 0.483 3.581 -2.181
O 1.823 -2.456 -1.488
C -0.430 -1.555 0.838
H 1.304 2.861 -0.320
H -0.334 3.493 -0.188
O -1.360 -1.671 -1.892
H -2.341 0.212 1.035
H 3.398 -1.501 -0.555
C -0.557 0.841 0.049
H -1.194 -3.305 -0.242
H -0.485 3.664 -2.672
C 2.356 -1.772 -0.360
H -0.582 -2.041 4.041
H 1.143 2.998 -2.821
H 0.207 -0.536 -2.427
C 2.438 -3.338 1.800
H 2.205 -3.336 -1.521

CCO[C@@](O)(CC)[C@](C=O)(C[C@@H](O)C#CF)c1cscn1, C14H18FNO4S:

Frequencies (harmonic, cm-1): 19, 38, 45, 50, 53, 73, 93, 97, 119, 139, 140, 175, 185, 209, 228, 246, 251, 267, 274, 294, 308, 319, 348, 355, 360, 364, 379, 391, 459, 470, 504, 510, 529, 613, 630, 632, 672, 689, 716, 739, 758, 768, 795, 814, 816, 832, 858, 890, 906, 911, 947, 964, 986, 1009, 1028, 1054, 1095, 1102, 1112, 1125, 1137, 1150, 1168, 1183, 1191, 1234, 1252, 1258, 1293, 1306, 1311, 1326, 1334, 1346, 1374, 1395, 1403, 1417, 1419, 1431, 1449, 1452, 1456, 1476, 1494, 1497, 1506, 1509, 1517, 1523, 1534, 1746, 2404, 2994, 3045, 3048, 3053, 3055, 3060, 3067, 3088, 3102, 3123, 3126, 3126, 3131, 3151, 3232, 3269, 3657, 3736
Zero-point energy: 809 kJ/mol
Entropy at 298.15 K (vibrations below 60 cm^-1 counted as 60): 649.1 J/(mol K)
Rotational constants (GHz): 0.330, 0.220, 0.162

39
CCO[C@@](O)(CC)[C@](C=O)(C[C@@H](O)C#CF)c1cscn1 C14H18FNO4S
H -1.268 -0.140 -3.139
H -0.727 1.879 0.670
C -0.757 -3.536 1.613
C 0.733 0.538 -0.201
O 1.005 -0.251 2.616
C 2.144 0.066 0.155
C 1.755 1.240 -2.452
H -0.988 -0.022 2.160
C -1.582 -0.333 -1.010
H 1.334 -1.551 -1.461
C 0.732 3.414 -2.420
C -0.499 2.345 4.232
H -1.620 -3.058 2.073
F -0.698 3.194 5.170
N 0.408 2.755 -1.347
H 2.719 0.776 0.767
H 0.908 2.137 1.196
C -0.453 -2.914 0.271
C -1.791 0.381 -2.340
H -0.972 -4.597 1.490
H -2.011 0.241 -0.188
H -1.303 -3.011 -0.405
C -0.315 1.537 3.368
H 0.394 4.416 -2.629
H 0.402 -3.400 -0.200
H 0.868 -1.045 2.083
C 0.976 1.501 -1.358
C -0.142 -0.681 -0.645
O 2.657 -0.954 -0.253
O 0.428 -1.339 -1.733
O -0.155 -1.537 0.504
C 0.177 1.357 0.978
C -0.090 0.587 2.274
S 1.757 2.576 -3.511
H -1.445 1.411 -2.314
H -2.853 0.396 -2.580
H 2.299 0.342 -2.686
H 0.092 -3.439 2.288
H -2.120 -1.281 -1.038

CCO[C@@](O)(CCc1ccccc1)Cc1ccccc1C(F)(F)F, C19H21F3O2:

Frequencies (harmonic, cm-1): 15, 18, 27, 43, 47, 56, 70, 80, 109, 115, 136, 157, 180, 222, 243, 249, 264, 289, 302, 343, 348, 353, 363, 390, 410, 418, 452, 474, 486, 508, 520, 534, 583, 594, 606, 609, 629, 656, 672, 711, 747, 763, 775, 783, 786, 804, 828, 839, 857, 861, 884, 903, 926, 957, 979, 983, 986, 1004, 1009, 1019, 1043, 1050, 1054, 1075, 1080, 1088, 1099, 1114, 1133, 1139, 1152, 1167, 1173, 1183, 1192, 1198, 1206, 1226, 1232, 1237, 1255, 1305, 1312, 1314, 1321, 1327, 1335, 1339, 1354, 1364, 1386, 1405, 1423, 1433, 1483, 1488, 1491, 1492, 1500, 1505, 1510, 1533, 1537, 1538, 1630, 1633, 1654, 1654, 3013, 3047, 3049, 3057, 3075, 3076, 3087, 3108, 3128, 3138, 3163, 3166, 3177, 3184, 3184, 3193, 3194, 3203, 3206, 3214, 3781
Zero-point energy: 962 kJ/mol
Entropy at 298.15 K (vibrations below 60 cm^-1 counted as 60): 656.9 J/(mol K)
Rotational constants (GHz): 0.450, 0.120, 0.116

45
CCO[C@@](O)(CCc1ccccc1)Cc1ccccc1C(F)(F)F C19H21F3O2
F 1.638 -0.497 -2.359
C 0.103 3.792 -3.886
O -1.358 1.773 0.450
C 0.358 3.518 -1.516
H -0.115 4.406 -4.747
C 0.798 -3.328 5.092
C -0.182 -3.597 4.143
C 1.056 0.214 -3.323
O -0.881 -0.076 -0.863
H -1.856 -1.617 0.115
H 1.753 -0.853 1.107
H 0.220 0.755 2.197
H -0.169 5.371 -2.453
H -0.939 -4.342 4.342
C -0.411 0.769 0.160
H 0.482 2.035 -5.045
H -0.949 -3.128 2.195
C -0.187 -2.910 2.934
F -0.032 -0.459 -3.716
H -1.880 -1.970 -2.360
C -0.181 0.040 1.478
H -2.796 -0.132 -0.090
H 2.539 -2.161 5.554
H 0.398 -1.814 0.551
H -1.153 -0.271 1.865
C 0.436 2.457 -4.052
H 1.257 2.063 0.384
H -3.518 -1.913 -1.693
H -1.494 2.279 -0.358
C 0.675 2.160 -1.654
F 1.905 0.193 -4.368
C 0.889 1.380 -0.382
H 0.342 3.939 -0.519
H -2.856 -0.515 -2.554
H 0.806 -3.863 6.031
H 2.523 -0.947 3.406
C 0.743 -1.173 1.364
C 0.071 4.328 -2.605
C 1.760 -1.688 3.613
C 0.783 -1.948 2.653
H 1.620 0.593 -0.512
C -2.076 -0.795 -0.572
C -2.615 -1.332 -1.876
C 0.722 1.640 -2.956
C 1.771 -2.372 4.824

CCO[C@@](O)(CO)O/N=C/[C@@H](c1nnc(C=O)s1)S(C)(=O)=O, C10H15N3O7S2:

Frequencies (harmonic, cm-1): 19, 23, 41, 50, 52, 62, 76, 82, 94, 113, 125, 153, 167, 178, 180, 194, 213, 229, 243, 253, 265, 301, 323, 338, 350, 365, 375, 432, 432, 453, 462, 481, 511, 547, 567, 584, 636, 655, 664, 666, 673, 702, 715, 808, 814, 829, 838, 863, 883, 928, 942, 980, 984, 1001, 1023, 1061, 1066, 1080, 1112, 1125, 1130, 1138, 1171, 1175, 1196, 1232, 1249, 1264, 1272, 1337, 1344, 1355, 1369, 1374, 1380, 1391, 1400, 1422, 1426, 1453, 1456, 1463, 1477, 1487, 1493, 1501, 1509, 1525, 1680, 1755, 3015, 3048, 3056, 3063, 3065, 3072, 3118, 3128, 3140, 3148, 3151, 3169, 3183, 3694, 3712
Zero-point energy: 715 kJ/mol
Entropy at 298.15 K (vibrations below 60 cm^-1 counted as 60): 680.4 J/(mol K)
Rotational constants (GHz): 0.322, 0.150, 0.117

37
CCO[C@@](O)(CO)O/N=C/[C@@H](c1nnc(C=O)s1)S(C)(=O)=O C10H15N3O7S2
H 1.355 -2.094 -1.051
C 3.337 0.064 2.809
N -3.319 0.680 -0.816
H 3.801 -0.133 4.891
C -5.585 -0.093 -0.366
C -2.003 -1.047 -1.260
O -6.372 -1.001 -0.267
O 0.666 0.519 2.476
H 3.890 1.524 4.282
H 2.762 -0.855 2.724
H 1.431 2.929 1.219
C 1.070 2.057 0.681
C -0.767 -1.788 -1.657
O 1.667 -0.331 0.574
H 4.351 -0.133 2.466
N 0.455 -0.526 -0.039
H -5.855 0.960 -0.210
H -0.174 0.931 2.225
H -0.756 0.757 -3.221
S -3.491 -1.858 -1.003
H -0.673 1.494 0.010
C 3.332 0.591 4.225
O 0.696 -2.396 -3.722
H 1.515 2.042 -0.314
N -2.070 0.256 -1.133
H -0.961 -2.864 -1.634
C 1.541 0.824 1.460
H 0.181 0.267 -4.669
C -4.164 -0.310 -0.709
C 0.471 -1.492 -0.866
O 2.807 1.052 1.905
O -0.338 2.144 0.643
H 0.970 0.280 -3.065
H 2.313 0.770 4.558
S -0.437 -1.568 -3.436
C 0.038 0.121 -3.601
O -1.682 -1.774 -4.111

CCO[C@@](O)(CO)O/N=C\[C@@H](c1nnc(C=O)s1)S(C)(=O)=O, C10H15N3O7S2:

Frequencies (harmonic, cm-1): 18, 19, 28, 39, 50, 59, 64, 81, 102, 112, 134, 141, 158, 176, 178, 188, 189, 212, 218, 248, 258, 272, 295, 346, 350, 353, 377, 407, 428, 434, 453, 463, 484, 510, 546, 571, 591, 640, 663, 665, 679, 699, 715, 813, 825, 832, 836, 882, 906, 916, 941, 974, 984, 989, 1001, 1058, 1080, 1093, 1113, 1130, 1143, 1148, 1170, 1176, 1195, 1205, 1232, 1262, 1271, 1313, 1323, 1328, 1354, 1366, 1372, 1385, 1391, 1412, 1440, 1454, 1456, 1466, 1484, 1488, 1493, 1510, 1515, 1541, 1667, 1754, 3010, 3049, 3063, 3066, 3068, 3097, 3118, 3131, 3131, 3141, 3169, 3182, 3204, 3781, 3877
Zero-point energy: 714 kJ/mol
Entropy at 298.15 K (vibrations below 60 cm^-1 counted as 60): 688.4 J/(mol K)
Rotational constants (GHz): 0.406, 0.135, 0.113

37
CCO[C@@](O)(CO)O/N=C\[C@@H](c1nnc(C=O)s1)S(C)(=O)=O C10H15N3O7S2
C 5.676 -2.960 -1.031
H -3.091 -1.275 -1.438
C -2.923 1.564 1.382
H 2.567 3.355 -0.146
H -2.697 -2.060 1.834
O 5.955 -3.743 -0.155
H -3.142 3.682 1.563
H -1.841 1.549 1.504
C -3.354 -1.595 -0.433
O 2.913 1.167 1.570
O -2.841 -2.885 -0.130
H 2.994 1.946 -1.167
S 1.753 1.409 0.765
H 1.329 2.621 -1.205
C 2.208 2.432 -0.596
O 0.558 1.936 1.350
N 3.067 -0.546 -1.670
H -2.916 3.117 -0.097
C 1.315 -0.189 0.008
C -2.731 -0.649 0.576
C 4.493 -2.079 -0.964
N -0.984 -0.193 -0.892
C -3.395 2.894 0.855
H -3.325 -3.536 -0.638
C 0.271 -0.024 -1.056
O -1.292 -0.574 0.398
N 4.196 -1.252 -1.931
H 6.274 -2.841 -1.945
H -4.473 2.891 0.708
H 0.896 -0.728 0.859
H -3.388 1.322 2.336
S 3.409 -2.051 0.364
H -4.434 -1.548 -0.292
C 2.546 -0.856 -0.510
H 0.583 0.241 -2.057
O -3.311 0.569 0.416
O -2.867 -1.111 1.866